# Molecules in contact (computed, isolated molecules, best geometry found, against the relaxed molecules far apart, ±0.4 kJ/mol)

pair	binding energy (kJ/mol)
NCNC(N)=S with pyridine, c1ccncc1	28

24
NCNC(N)=S and c1ccncc1, binding energy 28 kJ/mol
N -0.3494 0.7054 3.0114
C -0.6709 -0.7023 2.8417
N -0.9815 -0.9013 1.4451
C -1.6301 -1.9777 0.9620
N -1.7541 -1.9922 -0.3844
S -2.2546 -3.1975 1.9190
H -1.1953 1.2524 3.0968
H 0.1830 0.8407 3.8585
H -1.5206 -1.0595 3.4222
H 0.2004 -1.2926 3.1338
H -0.5302 -0.2778 0.7902
H -1.2870 -1.2964 -0.9472
H -2.1777 -2.8013 -0.7937
C 2.0998 1.8030 -2.5844
C 0.8441 2.3343 -2.3225
C -0.0923 1.5381 -1.6768
N 0.1522 0.2812 -1.2929
C 1.3660 -0.2183 -1.5487
C 2.3674 0.4994 -2.1890
H 2.8542 2.3928 -3.0851
H 0.5905 3.3438 -2.6095
H -1.0803 1.9185 -1.4539
H 1.5370 -1.2367 -1.2233
H 3.3296 0.0438 -2.3692